**Reaction thermochemistry (calculated, gas phase, 298.15 K, from a machine-learned potential, ±0.7 kcal/mol)**

reaction	ΔH (kcal/mol)
CCC1CC(C#N)CCC1=O + O (water) = CCC1CC(C(N)=O)CCC1=O	-16.6
CCC1CC(C#N)CCC1=O + CN (methylamine) = CCC1CC(C#N)CCC1=NC + O (water)	0.2
CCC1CC(C#N)CCC1=O + NO (hydroxylamine) = CCC1CC(C#N)CCC1=NO + O (water)	-10.5
CCC1CC(C#N)CCC1=O + C#N (hydrogen cyanide) = CCC1CC(C#N)CCC1(O)C#N	-12.4
C#Cc1ccc(F)cc1 ((4-fluorophenyl)acetylene) + O[N+](=O)[O-] (nitric acid) = C#Cc1ccc(F)cc1[N+](=O)[O-] + O (water)	-23.9
C#Cc1ccc(F)cc1 ((4-fluorophenyl)acetylene) + ClCl (chlorine) = C#Cc1ccc(F)c(Cl)c1 + Cl (hydrogen chloride)	-26.2
C#Cc1ccc(F)cc1 ((4-fluorophenyl)acetylene) + O[N+](=O)[O-] (nitric acid) = C#Cc1ccc(F)c([N+](=O)[O-])c1 + O (water)	-22.2
C#Cc1ccc(F)cc1 ((4-fluorophenyl)acetylene) + ClCl (chlorine) = C#Cc1ccc(F)cc1Cl + Cl (hydrogen chloride)	-27.6
CCCCSC + C (methane) = CCC (propane) + CCSC	2.8
CCCCSC + ClCl (chlorine) = CSCCCCCl + Cl (hydrogen chloride)	-29.3
CCCCSC + C (methane) = CC (ethane) + CCCSC	2.7
CCCCSC + OO (hydrogen peroxide) = CCCCS(C)=O + O (water)	-53.0
CS(=O)(=O)c1cccc(C(=O)NCF)c1 + ClCl (chlorine) = O=C(NCF)c1cccc(S(=O)(=O)CCl)c1 + Cl (hydrogen chloride)	-22.8
CS(=O)(=O)c1cccc(C(=O)NCF)c1 + O (water) = CS(=O)(=O)c1cccc(C(=O)O)c1 + NCF	0.7
CS(=O)(=O)c1cccc(C(=O)NCF)c1 + ClCl (chlorine) = CS(=O)(=O)c1cccc(C(=O)NCF)c1Cl + Cl (hydrogen chloride)	-22.0
CS(=O)(=O)c1cccc(C(=O)NCF)c1 + O[N+](=O)[O-] (nitric acid) = CS(=O)(=O)c1cc(C(=O)NCF)cc([N+](=O)[O-])c1 + O (water)	-26.5
N#Cc1cnc(F)nn1 + C (methane) = C#N (hydrogen cyanide) + Cc1cnc(F)nn1	-0.5
N#Cc1cnc(F)nn1 + O (water) = NC(=O)c1cnc(F)nn1	-27.2
N#Cc1cnc(F)nn1 + ClCl (chlorine) = N#Cc1nnc(F)nc1Cl + Cl (hydrogen chloride)	-27.9
N#Cc1cnc(F)nn1 + O[N+](=O)[O-] (nitric acid) = N#Cc1nnc(F)nc1[N+](=O)[O-] + O (water)	-16.8
N#Cc1coc(Cl)n1 + O (water) = NC(=O)c1coc(Cl)n1	-24.5
N#Cc1coc(Cl)n1 + O[N+](=O)[O-] (nitric acid) = N#Cc1nc(Cl)oc1[N+](=O)[O-] + O (water)	-16.6
N#Cc1coc(Cl)n1 + C (methane) = C#N (hydrogen cyanide) + Cc1coc(Cl)n1	2.4
N#Cc1coc(Cl)n1 + ClCl (chlorine) = N#Cc1nc(Cl)oc1Cl + Cl (hydrogen chloride)	-24.0